Isomers (calculated, gas phase, 298.15 K):

C9H16N2S (±0.5 kcal/mol)

isomer	ΔH relative to the lowest isomer listed (kcal/mol)
C1C[C@H]2NCS[C@H]3NCC[C@@]23C1	7.3
C1CC[C@]23CCN[C@H]2SN[C@@H]3C1	6.5
C1C[C@H]2NCN[C@H]3CCS[C@@]23C1	2.7
CN(C)c1nc(C(C)(C)C)cs1	0.0

C7H3F3N2 (±0.5 kcal/mol)

isomer	ΔH relative to the lowest isomer listed (kcal/mol)
C#Cc1cnc(C(F)(F)F)cn1	40.6
C#Cc1nccc(C(F)(F)F)n1	37.7
N#Cc1ncccc1C(F)(F)F	3.4
N#Cc1ccncc1C(F)(F)F	3.1
N#Cc1cccnc1C(F)(F)F	2.9
N#Cc1cnccc1C(F)(F)F	2.5
N#Cc1cc(C(F)(F)F)ccn1	1.5
N#Cc1ccc(C(F)(F)F)cn1	1.3
N#Cc1cccc(C(F)(F)F)n1	1.0
N#Cc1ccnc(C(F)(F)F)c1	0.6
N#Cc1cncc(C(F)(F)F)c1	0.6
N#Cc1ccc(C(F)(F)F)nc1	0.0

C6H6F2 (±0.4 kcal/mol)

isomer	ΔH relative to the lowest isomer listed (kcal/mol)
C=C[C@H]1C=C1C(F)F	54.1
FC(F)[C@H]1[C@H]2C=C[C@H]21	47.1
C=CC1=C[C@H]1C(F)F	45.0
C#CC/C=C/C(F)F	33.9
F\C=C/C=C/C=C\F	21.1
F[C@@H]1C=C[C@H](F)C=C1	7.3
FC(F)C1C=CC=C1	0.0

C14H14O2 (±0.7 kcal/mol)

isomer	ΔH relative to the lowest isomer listed (kcal/mol)
CC#C[C@H](O)/C=C/C(=O)Cc1ccccc1	70.9
C=C/C=C(\Oc1ccccc1)C(=O)C1CC1	64.8
C#CCC(=O)CCC(=O)Cc1ccccc1	55.7
C=C/C=C(\Cc1ccccc1)C(=O)C(C)=O	42.1
C=C/C=C(/C(C)=O)C(=O)Cc1ccccc1	38.9
C=C/C=C(/C(=O)CC(C)=O)c1ccccc1	37.5
c1ccc(COCOc2ccccc2)cc1	31.7
COc1ccc(-c2cccc(CO)c2)cc1	26.1
O=C(O)[C@@H]1C=C[C@H](Cc2ccccc2)C=C1	20.7
O[C@H](Cc1ccccc1)Oc1ccccc1	17.5
CC(=O)c1cccc2cccc(CCO)c12	16.0
CCc1cccc2ccc(OC(C)=O)cc12	0.0

C15H14N4O (±0.9 kcal/mol)

isomer	ΔH relative to the lowest isomer listed (kcal/mol)
COc1cccc(CCc2ccc3nnncc3n2)c1	12.4
CC(=O)c1ccccc1/N=N/[C@H]1CCc2nccnc21	0.0

C11H16N2 (±0.6 kcal/mol)

isomer	ΔH relative to the lowest isomer listed (kcal/mol)
c1c(C2CCC2)n[nH]c1C1CCC1	41.6
C=CCNc1cccc(N(C)C)c1	24.6
C=Cc1cccc(NCN(C)C)c1	21.6
NCc1cccc(NCC2CC2)c1	21.6
NCCNc1cccc(C2CC2)c1	20.2
CN(C)c1cccc(/C=C/CN)c1	20.0
CN(C)C/C=C/c1cccc(N)c1	15.9
NCC/C=C/c1cccc(CN)c1	10.8
CC(C)c1nccc(C2CCC2)n1	9.1
CC(C)(C)c1ccnc(C2CC2)n1	7.7
NCN1CC[C@H](c2ccccc2)C1	5.4
C=C(C)c1ccnc(C(C)(C)C)n1	0.0